Conformers (calculated, isolated molecules, atoms numbered as in the SMILES, hydrogens last, machine-learned potential, ±0.1 kcal/mol)

NN[C@@H]1CC[C@@]2(CC[C@H]3CCOC3)CCCC[C@H]2C1:

conformer: shape | relative energy (kcal/mol)
1: H20-N1-N2-C3 -86°; N1-N2-C3-C4 -61°; C5-C6-C7-C8 60°; C6-C7-C8-C9 -176°; C7-C8-C9-C10 -52°; N2 on C3 equatorial; C7 on C6 axial; C14 on C6 equatorial; C17 on C18 axial; C5 on C6 axial; C7 on C6 equatorial; C19 on C18 equatorial | 0.00
2: H20-N1-N2-C3 -87°; N1-N2-C3-C4 -166°; C5-C6-C7-C8 83°; C6-C7-C8-C9 -67°; C7-C8-C9-C10 -174°; N2 on C3 equatorial; C7 on C6 axial; C14 on C6 equatorial; C17 on C18 axial; C5 on C6 axial; C7 on C6 equatorial; C19 on C18 equatorial | 0.22
3: H20-N1-N2-C3 87°; N1-N2-C3-C4 -167°; C5-C6-C7-C8 -161°; C6-C7-C8-C9 -69°; C7-C8-C9-C10 98°; N2 on C3 equatorial; C7 on C6 axial; C14 on C6 equatorial; C17 on C18 axial; C5 on C6 axial; C7 on C6 equatorial; C19 on C18 equatorial | 2.68
4: H20-N1-N2-C3 88°; N1-N2-C3-C4 -61°; C5-C6-C7-C8 -40°; C6-C7-C8-C9 179°; C7-C8-C9-C10 174°; N2 on C3 equatorial; C7 on C6 axial; C14 on C6 equatorial; C17 on C18 axial; C5 on C6 axial; C7 on C6 equatorial; C19 on C18 equatorial | 3.85
5: H20-N1-N2-C3 -87°; N1-N2-C3-C4 67°; C5-C6-C7-C8 171°; C6-C7-C8-C9 72°; C7-C8-C9-C10 141°; N2 on C3 equatorial; C7 on C6 axial; C14 on C6 equatorial; C17 on C18 axial; C5 on C6 axial; C7 on C6 equatorial; C19 on C18 equatorial | 4.39

NN[C@@H]1CC[C@@]2(CCO)CCO[C@@H]12:

1: H14-N1-N2-C3 -160°; N1-N2-C3-C4 -178°; C5-C6-C7-C8 -74°; C6-C7-C8-O9 63°; C7-C8-O9-H26 -79° | 0.00
2: H14-N1-N2-C3 -32°; N1-N2-C3-C4 -75°; C5-C6-C7-C8 -180°; C6-C7-C8-O9 69°; C7-C8-O9-H26 -68°; hydrogen bond O9-H···O12 1.92 Å | 2.58
3: H14-N1-N2-C3 -161°; N1-N2-C3-C4 -175°; C5-C6-C7-C8 179°; C6-C7-C8-O9 -178°; C7-C8-O9-H26 -59° | 2.93
4: H14-N1-N2-C3 84°; N1-N2-C3-C4 -74°; C5-C6-C7-C8 -155°; C6-C7-C8-O9 -49°; C7-C8-O9-H26 70°; hydrogen bond O9-H···O12 2.16 Å | 3.16
5: H14-N1-N2-C3 -32°; N1-N2-C3-C4 -72°; C5-C6-C7-C8 63°; C6-C7-C8-O9 62°; C7-C8-O9-H26 176° | 3.42

NN[C@@H]1CC[C@@]2(CCO)CCO[C@H]12:

1: H14-N1-N2-C3 -87°; N1-N2-C3-C4 -165°; C5-C6-C7-C8 -172°; C6-C7-C8-O9 71°; C7-C8-O9-H26 -64°; hydrogen bond N2-H···O9 2.26 Å; hydrogen bond O9-H···O12 1.82 Å | 0.00
2: H14-N1-N2-C3 84°; N1-N2-C3-C4 -85°; C5-C6-C7-C8 -177°; C6-C7-C8-O9 72°; C7-C8-O9-H26 -58°; hydrogen bond O9-H···O12 1.83 Å | 2.14
3: H14-N1-N2-C3 -77°; N1-N2-C3-C4 -171°; C5-C6-C7-C8 -166°; C6-C7-C8-O9 -178°; C7-C8-O9-H26 -70° | 2.16
4: H14-N1-N2-C3 38°; N1-N2-C3-C4 -171°; C5-C6-C7-C8 -165°; C6-C7-C8-O9 -75°; C7-C8-O9-H26 -177° | 2.66
5: H14-N1-N2-C3 37°; N1-N2-C3-C4 -171°; C5-C6-C7-C8 -167°; C6-C7-C8-O9 -74°; C7-C8-O9-H26 -68° | 2.92

NN[C@@H]1CC[C@]2(CCO)CCO[C@@H]12:

1: H14-N1-N2-C3 -97°; N1-N2-C3-C4 50°; C5-C6-C7-C8 169°; C6-C7-C8-O9 -74°; C7-C8-O9-H26 67°; hydrogen bond O9-H···O12 1.86 Å | 0.00
2: H14-N1-N2-C3 33°; N1-N2-C3-C4 -175°; C5-C6-C7-C8 -76°; C6-C7-C8-O9 180°; C7-C8-O9-H26 -59° | 0.90
3: H14-N1-N2-C3 84°; N1-N2-C3-C4 -75°; C5-C6-C7-C8 -92°; C6-C7-C8-O9 56°; C7-C8-O9-H26 177° | 1.13
4: H14-N1-N2-C3 89°; N1-N2-C3-C4 173°; C5-C6-C7-C8 165°; C6-C7-C8-O9 73°; C7-C8-O9-H26 178° | 1.67
5: H14-N1-N2-C3 157°; N1-N2-C3-C4 -71°; C5-C6-C7-C8 -78°; C6-C7-C8-O9 172°; C7-C8-O9-H26 58° | 1.85

NN[C@@H]1CC[C@@]2(N)CO[C@@](C=O)(NO)C[C@H]2C1:

1: H18-N1-N2-C3 90°; N1-N2-C3-C4 69°; C5-C6-N7-H26 177°; O9-C10-C11-O12 -134°; O9-C10-N13-O14 165°; N2 on C3 equatorial; N7 on C6 axial; C8 on C6 equatorial; C15 on C16 axial; C5 on C6 axial; N7 on C6 equatorial; C11 on C10 axial; N13 on C10 equatorial; C17 on C16 equatorial | 0.00
2: H18-N1-N2-C3 91°; N1-N2-C3-C4 68°; C5-C6-N7-H26 173°; O9-C10-C11-O12 -10°; O9-C10-N13-O14 -78°; N2 on C3 equatorial; N7 on C6 axial; C8 on C6 equatorial; C15 on C16 axial; C5 on C6 axial; N7 on C6 equatorial; C11 on C10 axial; N13 on C10 equatorial; C17 on C16 equatorial | 0.43
3: H18-N1-N2-C3 88°; N1-N2-C3-C4 -167°; C5-C6-N7-H26 178°; O9-C10-C11-O12 -12°; O9-C10-N13-O14 161°; N2 on C3 equatorial; N7 on C6 axial; C8 on C6 equatorial; C15 on C16 axial; C5 on C6 axial; N7 on C6 equatorial; C11 on C10 axial; N13 on C10 equatorial; C17 on C16 equatorial | 1.37
4: H18-N1-N2-C3 -153°; N1-N2-C3-C4 -169°; C5-C6-N7-H26 -69°; O9-C10-C11-O12 -177°; O9-C10-N13-O14 75° | 1.92
5: H18-N1-N2-C3 85°; N1-N2-C3-C4 -176°; C5-C6-N7-H26 61°; O9-C10-C11-O12 29°; O9-C10-N13-O14 56°; hydrogen bond O14-H···O9 2.18 Å | 1.94

NN[C@@H]1CC[C@@]2(N)CO[C@](C=O)(NO)C[C@H]2C1:

1: H18-N1-N2-C3 -87°; N1-N2-C3-C4 -167°; C5-C6-N7-H26 54°; O9-C10-C11-O12 -178°; O9-C10-N13-O14 68°; N2 on C3 equatorial; N7 on C6 axial; C8 on C6 equatorial; C15 on C16 axial; C5 on C6 axial; N7 on C6 equatorial; C11 on C10 equatorial; N13 on C10 axial; C17 on C16 equatorial | 0.00
2: H18-N1-N2-C3 90°; N1-N2-C3-C4 -60°; C5-C6-N7-H26 -53°; O9-C10-C11-O12 -174°; O9-C10-N13-O14 68°; N2 on C3 equatorial; N7 on C6 axial; C8 on C6 equatorial; C15 on C16 axial; C5 on C6 axial; N7 on C6 equatorial; C11 on C10 equatorial; N13 on C10 axial; C17 on C16 equatorial | 0.35
3: H18-N1-N2-C3 -86°; N1-N2-C3-C4 -62°; C5-C6-N7-H26 53°; O9-C10-C11-O12 -174°; O9-C10-N13-O14 68°; N2 on C3 equatorial; N7 on C6 axial; C8 on C6 equatorial; C15 on C16 axial; C5 on C6 axial; N7 on C6 equatorial; C11 on C10 equatorial; N13 on C10 axial; C17 on C16 equatorial | 1.12
4: H18-N1-N2-C3 -87°; N1-N2-C3-C4 -166°; C5-C6-N7-H26 -55°; O9-C10-C11-O12 29°; O9-C10-N13-O14 74°; N2 on C3 equatorial; N7 on C6 axial; C8 on C6 equatorial; C15 on C16 axial; C5 on C6 axial; N7 on C6 equatorial; C11 on C10 equatorial; N13 on C10 axial; C17 on C16 equatorial | 2.62
5: H18-N1-N2-C3 -86°; N1-N2-C3-C4 -62°; C5-C6-N7-H26 176°; O9-C10-C11-O12 94°; O9-C10-N13-O14 46°; hydrogen bond O14-H···O9 2.08 Å | 4.54